# Computed effects of one substituent (gas phase, 298.15 K, machine-learned potential, ±0.5 kcal/mol)

## Bond dissociation enthalpy

substituent	molecule	product	bond dissociation enthalpy (kcal/mol)
dimethylphosphino	CP(C)C(N)(O)CCCl	CP(C)C([NH])(O)CCCl + [H]	97.8
H	NC(O)CCCl	[NH]C(O)CCCl + [H]	101.8
4-methoxyphenyl	COc1ccc(C(N)(O)CCCl)cc1	COc1ccc(C([NH])(O)CCCl)cc1 + [H]	102.6
difluoromethyl	NC(O)(CCCl)C(F)F	[NH]C(O)(CCCl)C(F)F + [H]	103.7
trifluoromethoxy	NC(O)(CCCl)OC(F)(F)F	[NH]C(O)(CCCl)OC(F)(F)F + [H]	104.7

## Exchange of bromine for chlorine with Cl

substituent	molecule	product	reaction enthalpy (kcal/mol)
fluoromethyl	FCCCCBr	FCCCCCl + Br	2.1
4-methoxyphenyl	COc1ccc(CCCBr)cc1	COc1ccc(CCCCl)cc1 + Br	2.3
dimethylamino	CN(C)CCCBr	CN(C)CCCCl + Br	2.3
2-thienyl	BrCCCc1cccs1	ClCCCc1cccs1 + Br	2.3
isopropyl	CC(C)CCCBr	CC(C)CCCCl + Br	2.3

## Proton affinity

substituent	molecule	product	proton affinity (kcal/mol)
nitro	C=C(C)CC(O)(C#N)[N+](=O)[O-]	C=C(C)CC(O)(C#[NH+])[N+](=O)[O-]	180.2
methylsulfonyl	C=C(C)CC(O)(C#N)S(C)(=O)=O	C=C(C)CC(O)(C#[NH+])S(C)(=O)=O	185.5
H	C=C(C)CC(O)C#N	C=C(C)CC(O)C#[NH+]	188.4
methylthio	C=C(C)CC(O)(C#N)SC	C=C(C)CC(O)(C#[NH+])SC	191.5
silyl	C=C(C)CC(O)([SiH3])C#N	C=C(C)CC(O)([SiH3])C#[NH+]	192.8